Computed conformers (isolated molecules, atoms numbered as in the SMILES, hydrogens last, ±0.1 kcal/mol):

CP(C)/C=C/C=N/CC#N:

| conformer | shape | ΔE (kcal/mol) |
| --- | --- | --- |
| 1 | C1-P2-C4-C5 -21°; C4-C5-C6-N7 -179°; C6-N7-C8-C9 -121° | 0.00 |
| 2 | C1-P2-C4-C5 -132°; C4-C5-C6-N7 -180°; C6-N7-C8-C9 122° | 0.91 |
| 3 | C1-P2-C4-C5 130°; C4-C5-C6-N7 -4°; C6-N7-C8-C9 -120° | 3.17 |

CP(C)/C=C/C=N\CC#N:

| conformer | shape | ΔE (kcal/mol) |
| --- | --- | --- |
| 1 | C1-P2-C4-C5 124°; C4-C5-C6-N7 177°; C6-N7-C8-C9 -65° | 0.00 |
| 2 | C1-P2-C4-C5 -122°; C4-C5-C6-N7 -179°; C6-N7-C8-C9 71° | 1.54 |
| 3 | C1-P2-C4-C5 128°; C4-C5-C6-N7 180°; C6-N7-C8-C9 177° | 2.09 |
| 4 | C1-P2-C4-C5 128°; C4-C5-C6-N7 -47°; C6-N7-C8-C9 97° | 3.64 |